**Conformers, computed (isolated molecules, atoms numbered as in the SMILES, hydrogens last, ±0.4 kJ/mol)**

CC(C)c1ccc(O)cn1:

conformer,shape,energy above the lowest (kJ/mol)
1,C1-C2-C4-C5 119°; C6-C7-O8-H20 0°,0.0
2,C1-C2-C4-C5 -62°; C6-C7-O8-H20 0°,3.6

COB(O)c1nnn(CB(O)OC(N)=O)n1:

conformer,shape,energy above the lowest (kJ/mol)
1,C1-O2-B3-O4 0°; O2-B3-O4-H20 -180°; O2-B3-C5-N6 180°; N7-N8-C9-B10 17°; N8-C9-B10-O11 -7°; hydrogen bond O11-H···N7 1.89 Å,0.0
2,C1-O2-B3-O4 -180°; O2-B3-O4-H20 -180°; O2-B3-C5-N6 -179°; N7-N8-C9-B10 110°; N8-C9-B10-O11 162°; hydrogen bond O11-H···O15 1.85 Å,1.4
3,C1-O2-B3-O4 -179°; O2-B3-O4-H20 180°; O2-B3-C5-N6 -179°; N7-N8-C9-B10 -5°; N8-C9-B10-O11 4°; hydrogen bond O11-H···N7 1.88 Å,8.3
4,C1-O2-B3-O4 0°; O2-B3-O4-H20 0°; O2-B3-C5-N6 2°; N7-N8-C9-B10 -21°; N8-C9-B10-O11 11°; hydrogen bond O11-H···N7 1.89 Å,21.7
5,C1-O2-B3-O4 0°; O2-B3-O4-H20 0°; O2-B3-C5-N6 177°; N7-N8-C9-B10 -20°; N8-C9-B10-O11 9°; hydrogen bond O11-H···N7 1.88 Å,21.8

CC(C)(CCO)N(N)c1cn(B(O)O)nc1C(=O)O:

conformer,shape,energy above the lowest (kJ/mol)
1,C1-C2-C4-C5 50°; C2-C4-C5-O6 59°; C4-C5-O6-H30 -27°; C1-C2-N7-N8 176°; C2-N7-N8-H31 -93°; hydrogen bond N8-H···O18 1.99 Å; hydrogen bond O14-H···N15 2.25 Å,0.0
2,C1-C2-C4-C5 62°; C2-C4-C5-O6 -179°; C4-C5-O6-H30 -61°; C1-C2-N7-N8 -178°; C2-N7-N8-H31 144°; hydrogen bond O13-H···N15 2.25 Å,22.6
3,C1-C2-C4-C5 -94°; C2-C4-C5-O6 -79°; C4-C5-O6-H30 176°; C1-C2-N7-N8 -56°; C2-N7-N8-H31 -99°; hydrogen bond N8-H···O18 2.08 Å; hydrogen bond O14-H···N15 2.30 Å; hydrogen bond O19-H···N15 2.07 Å,25.3
4,C1-C2-C4-C5 -176°; C2-C4-C5-O6 -160°; C4-C5-O6-H30 -172°; C1-C2-N7-N8 71°; C2-N7-N8-H31 151°; hydrogen bond N8-H···O18 1.97 Å; hydrogen bond O19-H···N15 1.99 Å,32.8
5,C1-C2-C4-C5 -67°; C2-C4-C5-O6 78°; C4-C5-O6-H30 -170°; C1-C2-N7-N8 176°; C2-N7-N8-H31 37°; hydrogen bond O19-H···N15 2.05 Å,53.1

C[C@H]([C@H]1CC[C@H]2CCO[C@H]21)[C@H]1N[C@@H](NO)CC[C@H]1N:

conformer,shape,energy above the lowest (kJ/mol)
1,C1-C2-C3-C4 62°; C1-C2-C11-N12 -152°; N12-C13-N14-O15 -74°; C13-N14-O15-H39 116°; C17-C18-N19-H45 -46°; C2 on C11 equatorial; N14 on C13 equatorial; N19 on C18 axial; hydrogen bond N12-H···O9 2.01 Å,0.0
2,C1-C2-C3-C4 -168°; C1-C2-C11-N12 -156°; N12-C13-N14-O15 -57°; C13-N14-O15-H39 -124°; C17-C18-N19-H45 -161°; C2 on C11 equatorial; N14 on C13 equatorial; N19 on C18 axial,6.6
3,C1-C2-C3-C4 60°; C1-C2-C11-N12 -51°; N12-C13-N14-O15 -71°; C13-N14-O15-H39 127°; C17-C18-N19-H45 -43°; C2 on C11 equatorial; N14 on C13 equatorial; N19 on C18 axial,6.7
4,C1-C2-C3-C4 59°; C1-C2-C11-N12 -53°; N12-C13-N14-O15 178°; C13-N14-O15-H39 124°; C17-C18-N19-H45 85°; C2 on C11 equatorial; N14 on C13 equatorial; N19 on C18 axial,9.4
5,C1-C2-C3-C4 -170°; C1-C2-C11-N12 -162°; N12-C13-N14-O15 -165°; C13-N14-O15-H39 -124°; C17-C18-N19-H45 -169°; C2 on C11 equatorial; N14 on C13 equatorial; N19 on C18 axial,13.2

C[C@H]([C@H]1CC[C@H]2CCO[C@@H]21)[C@H]1N[C@@H](NO)CC[C@@H]1N:

conformer,shape,energy above the lowest (kJ/mol)
1,C1-C2-C3-C4 -54°; C1-C2-C11-N12 59°; N12-C13-N14-O15 -166°; C13-N14-O15-H39 -124°; C17-C18-N19-H45 50°; C2 on C11 equatorial; N14 on C13 equatorial; N19 on C18 equatorial,0.0
2,C1-C2-C3-C4 66°; C1-C2-C11-N12 79°; N12-C13-N14-O15 68°; C13-N14-O15-H39 -119°; C17-C18-N19-H45 178°; C2 on C11 equatorial; N14 on C13 equatorial; N19 on C18 equatorial; hydrogen bond N12-H···O9 2.19 Å,1.5
3,C1-C2-C3-C4 -62°; C1-C2-C11-N12 55°; N12-C13-N14-O15 -53°; C13-N14-O15-H39 37°; C17-C18-N19-H45 -62°; C2 on C11 equatorial; N14 on C13 equatorial; N19 on C18 equatorial; hydrogen bond O15-H···N12 2.10 Å,8.8
4,C1-C2-C3-C4 60°; C1-C2-C11-N12 -67°; N12-C13-N14-O15 -57°; C13-N14-O15-H39 -124°; C17-C18-N19-H45 38°; hydrogen bond N19-H···O9 2.27 Å,10.1
5,C1-C2-C3-C4 147°; C1-C2-C11-N12 53°; N12-C13-N14-O15 -164°; C13-N14-O15-H39 -126°; C17-C18-N19-H45 -63°; C2 on C11 equatorial; N14 on C13 equatorial; N19 on C18 equatorial; hydrogen bond N12-H···O9 2.25 Å,11.6

C[C@H]([C@H]1CC[C@H]2CCO[C@@H]21)[C@@H]1N[C@H](NO)CC[C@@H]1N:

conformer,shape,energy above the lowest (kJ/mol)
1,C1-C2-C3-C4 160°; C1-C2-C11-N12 36°; N12-C13-N14-O15 60°; C13-N14-O15-H39 125°; C17-C18-N19-H45 48°; C2 on C11 equatorial; N14 on C13 equatorial; N19 on C18 axial,0.0
2,C1-C2-C3-C4 153°; C1-C2-C11-N12 -55°; N12-C13-N14-O15 57°; C13-N14-O15-H39 123°; C17-C18-N19-H45 -82°; C2 on C11 equatorial; N14 on C13 equatorial; N19 on C18 axial,6.5
3,C1-C2-C3-C4 58°; C1-C2-C11-N12 38°; N12-C13-N14-O15 53°; C13-N14-O15-H39 -36°; C17-C18-N19-H45 176°; C2 on C11 equatorial; N14 on C13 equatorial; N19 on C18 axial; hydrogen bond O15-H···N12 2.10 Å,15.2
4,C1-C2-C3-C4 -65°; C1-C2-C11-N12 -60°; N12-C13-N14-O15 -67°; C13-N14-O15-H39 125°; C17-C18-N19-H45 179°; C2 on C11 equatorial; N14 on C13 equatorial; N19 on C18 axial,17.3
5,C1-C2-C3-C4 156°; C1-C2-C11-N12 -53°; N12-C13-N14-O15 76°; C13-N14-O15-H39 -88°; C17-C18-N19-H45 52°; C2 on C11 equatorial; N14 on C13 equatorial; N19 on C18 axial,17.3